# Geometry, calculated (isolated molecules, Å, at the energy minimum)

## C=C(CO/C=C/Br)c1ccc(C#N)cc1, C12H10BrNO

Rotational constants (GHz): 0.936, 0.144, 0.128

25
C=C(CO/C=C/Br)c1ccc(C#N)cc1
C -0.90 -2.59 0.14
C -0.47 -1.33 0.32
C -0.55 -0.71 1.68
O -1.24 0.53 1.57
C -1.34 1.25 2.71
C -0.87 0.90 3.91
Br -1.11 2.05 5.38
C 0.13 -0.54 -0.78
C 1.06 0.46 -0.51
C 1.66 1.18 -1.54
C 1.31 0.90 -2.87
C 1.92 1.64 -3.93
N 2.42 2.23 -4.80
C 0.36 -0.08 -3.15
C -0.23 -0.78 -2.11
H -1.35 -3.13 0.96
H -0.79 -3.10 -0.80
H 0.46 -0.53 2.08
H -1.07 -1.37 2.37
H -1.87 2.17 2.55
H -0.34 -0.01 4.14
H 1.34 0.70 0.51
H 2.39 1.94 -1.33
H 0.08 -0.27 -4.17
H -0.99 -1.52 -2.34

## C=C(CO/C=C\Br)c1ccc(C#N)cc1, C12H10BrNO

Rotational constants (GHz): 0.626, 0.247, 0.186

25
C=C(CO/C=C\Br)c1ccc(C#N)cc1
C -0.38 -2.39 0.82
C -0.40 -1.39 -0.06
C -1.58 -1.25 -1.00
O -2.38 -0.11 -0.71
C -3.05 -0.17 0.46
C -3.53 0.91 1.07
Br -3.25 2.64 0.40
C 0.70 -0.40 -0.16
C 0.44 0.93 -0.52
C 1.48 1.86 -0.59
C 2.79 1.46 -0.31
C 3.86 2.41 -0.38
N 4.72 3.18 -0.44
C 3.05 0.13 0.03
C 2.02 -0.78 0.10
H -1.17 -3.12 0.86
H 0.43 -2.51 1.53
H -1.25 -1.11 -2.02
H -2.19 -2.16 -0.95
H -3.22 -1.15 0.89
H -4.11 0.85 1.97
H -0.57 1.26 -0.72
H 1.28 2.88 -0.85
H 4.07 -0.18 0.23
H 2.23 -1.81 0.34

## CO[C@H](N)N(CSC)C1CCC1, C8H18N2OS

Rotational constants (GHz): 0.851, 0.659, 0.506

30
CO[C@H](N)N(CSC)C1CCC1
C 1.20 -2.20 1.52
O -0.20 -2.05 1.37
C -0.62 -0.71 1.49
N -2.06 -0.66 1.54
N -0.07 0.09 0.42
C -0.13 1.51 0.71
S 1.17 2.05 1.85
C 2.59 1.69 0.81
C -0.53 -0.29 -0.90
C -1.80 0.29 -1.58
C -1.05 0.17 -2.92
C 0.28 0.16 -2.13
H 1.39 -3.27 1.56
H 1.74 -1.76 0.69
H 1.54 -1.74 2.45
H -0.23 -0.29 2.43
H -2.44 -1.13 0.73
H -2.39 -1.15 2.36
H -0.02 2.07 -0.21
H -1.08 1.81 1.17
H 2.58 0.65 0.51
H 2.60 2.33 -0.07
H 3.48 1.90 1.40
H -0.59 -1.38 -0.90
H -1.95 1.33 -1.31
H -2.74 -0.25 -1.46
H -1.23 -0.80 -3.40
H -1.19 0.95 -3.66
H 0.66 1.17 -2.01
H 1.09 -0.49 -2.47

## O=C[C@]1(Cl)C[C@H](COc2ccccc2)C[C@H]1[N+](=O)[O-], C13H14ClNO4

Rotational constants (GHz): 0.835, 0.183, 0.167

33
O=C[C@]1(Cl)C[C@H](COc2ccccc2)C[C@H]1[N+](=O)[O-]
O -1.19 0.01 2.43
C -0.80 1.02 1.90
C 0.64 1.52 1.96
Cl 0.53 2.98 2.98
C 1.20 1.83 0.57
C 1.80 0.50 0.07
C 1.00 -0.09 -1.07
O -0.33 -0.25 -0.60
C -1.25 -0.79 -1.45
C -2.51 -1.01 -0.90
C -3.52 -1.54 -1.69
C -3.28 -1.86 -3.02
C -2.02 -1.64 -3.56
C -1.00 -1.10 -2.78
C 1.84 -0.44 1.30
C 1.55 0.43 2.52
N 2.81 1.03 3.07
O 3.63 1.44 2.26
O 2.92 1.09 4.28
H -1.47 1.69 1.35
H 1.97 2.59 0.66
H 0.41 2.21 -0.08
H 2.81 0.68 -0.29
H 1.02 0.57 -1.94
H 1.41 -1.06 -1.37
H -2.67 -0.78 0.14
H -4.49 -1.72 -1.26
H -4.07 -2.27 -3.64
H -1.82 -1.88 -4.59
H -0.02 -0.94 -3.22
H 1.04 -1.17 1.23
H 2.79 -0.96 1.40
H 1.09 -0.10 3.35

## O=C[C@]1(Cl)C[C@@H](COc2ccccc2)C[C@H]1[N+](=O)[O-], C13H14ClNO4

Rotational constants (GHz): 0.813, 0.152, 0.145

33
O=C[C@]1(Cl)C[C@@H](COc2ccccc2)C[C@H]1[N+](=O)[O-]
O -3.10 1.28 -3.39
C -3.10 0.24 -2.78
C -1.82 -0.26 -2.12
Cl -2.21 -1.72 -1.16
C -1.13 0.79 -1.25
C 0.37 0.41 -1.23
C 0.83 -0.10 0.12
O 0.69 0.96 1.04
C 1.03 0.71 2.34
C 0.88 1.78 3.22
C 1.20 1.62 4.56
C 1.67 0.39 5.04
C 1.82 -0.67 4.15
C 1.50 -0.52 2.80
C 0.56 -0.67 -2.31
C -0.72 -0.58 -3.13
N -1.04 -1.80 -3.94
O -2.16 -1.85 -4.41
O -0.16 -2.63 -4.09
H -3.99 -0.39 -2.67
H -1.28 1.75 -1.74
H -1.57 0.85 -0.26
H 0.96 1.30 -1.46
H 0.21 -0.95 0.42
H 1.87 -0.43 0.07
H 0.52 2.72 2.84
H 1.09 2.45 5.24
H 1.92 0.27 6.08
H 2.18 -1.62 4.50
H 1.62 -1.36 2.13
H 1.44 -0.52 -2.92
H 0.62 -1.66 -1.87
H -0.70 0.24 -3.85

## OCc1ccnc(Oc2ccccc2)n1, C11H10N2O2

Rotational constants (GHz): 1.066, 0.430, 0.344

25
OCc1ccnc(Oc2ccccc2)n1
O 1.92 -1.96 -0.54
C 2.00 -2.15 0.84
C 1.06 -1.23 1.60
C 0.95 -1.25 2.98
C 0.05 -0.35 3.53
N -0.67 0.50 2.81
C -0.48 0.42 1.50
O -1.21 1.29 0.78
C -1.11 1.24 -0.60
C -0.30 2.17 -1.24
C -0.24 2.17 -2.63
C -0.99 1.25 -3.36
C -1.80 0.33 -2.70
C -1.86 0.33 -1.32
N 0.35 -0.39 0.85
H 1.28 -1.26 -0.69
H 1.75 -3.18 1.10
H 3.02 -1.96 1.19
H 1.52 -1.93 3.59
H -0.09 -0.30 4.61
H 0.27 2.88 -0.65
H 0.38 2.89 -3.14
H -0.94 1.26 -4.44
H -2.38 -0.38 -3.27
H -2.48 -0.38 -0.78